Calculated acidities of C=COO (isolated molecules, 298.15 K, ±1.6 kJ/mol):

ion formed	atom	deprotonation enthalpy (kJ/mol)
C=CO[O-]	O	1506